**Conformers, computed (isolated molecules, atoms numbered as in the SMILES, hydrogens last, from a machine-learned potential, ±0.1 kcal/mol)**

C[Si](C)(C)C1=CCC[C@H]1C=O:

conformer	shape	relative energy (kcal/mol)
1	C1-Si2-C5-C6 -112°; C8-C9-C10-O11 -139°	0.00
2	C1-Si2-C5-C6 171°; C8-C9-C10-O11 129°	1.21

COc1cc(/N=C/[C@H]2CCCO2)c2cnccc2c1:

conformer	shape	relative energy (kcal/mol)
1	C1-O2-C3-C4 -179°; C4-C5-N6-C7 -53°; N6-C7-C8-C9 106°	0.00
2	C1-O2-C3-C4 -179°; C4-C5-N6-C7 53°; N6-C7-C8-C9 27°	0.00
3	C1-O2-C3-C4 180°; C4-C5-N6-C7 -55°; N6-C7-C8-C9 103°	0.02
4	C1-O2-C3-C4 179°; C4-C5-N6-C7 52°; N6-C7-C8-C9 17°	0.57
5	C1-O2-C3-C4 180°; C4-C5-N6-C7 -55°; N6-C7-C8-C9 100°	0.62

COc1cc(/N=C\[C@H]2CCCO2)c2cnccc2c1:

conformer	shape	relative energy (kcal/mol)
1	C1-O2-C3-C4 180°; C4-C5-N6-C7 94°; N6-C7-C8-C9 100°	0.00
2	C1-O2-C3-C4 -180°; C4-C5-N6-C7 93°; N6-C7-C8-C9 98°	0.02
3	C1-O2-C3-C4 -179°; C4-C5-N6-C7 -79°; N6-C7-C8-C9 100°	0.24
4	C1-O2-C3-C4 -180°; C4-C5-N6-C7 -75°; N6-C7-C8-C9 95°	0.32

C=Cc1ncno1:

conformer	shape	relative energy (kcal/mol)
1	C1-C2-C3-N4 179°	0.00
2	C1-C2-C3-N4 0°	0.10

COC(=O)c1nc(/C=N\O)cs1:

conformer	shape	relative energy (kcal/mol)
1	C1-O2-C3-O4 0°; O2-C3-C5-N6 0°; N6-C7-C8-N9 -180°; C8-N9-O10-H17 180°	0.00
2	C1-O2-C3-O4 0°; O2-C3-C5-N6 -179°; N6-C7-C8-N9 179°; C8-N9-O10-H17 -180°	0.84
3	C1-O2-C3-O4 0°; O2-C3-C5-N6 0°; N6-C7-C8-N9 0°; C8-N9-O10-H17 0°; hydrogen bond O10-H···N6 1.82 Å	2.08
4	C1-O2-C3-O4 0°; O2-C3-C5-N6 -180°; N6-C7-C8-N9 0°; C8-N9-O10-H17 0°; hydrogen bond O10-H···N6 1.82 Å	2.99
5	C1-O2-C3-O4 0°; O2-C3-C5-N6 0°; N6-C7-C8-N9 0°; C8-N9-O10-H17 180°	5.46

C#CCC[C@](O)(S)C#N:

conformer	shape	relative energy (kcal/mol)
1	C2-C3-C4-C5 -179°; C3-C4-C5-O6 -58°; C4-C5-O6-H15 -172°; C4-C5-S7-H16 56°	0.00
2	C2-C3-C4-C5 -59°; C3-C4-C5-O6 72°; C4-C5-O6-H15 -53°; C4-C5-S7-H16 -175°	0.14
3	C2-C3-C4-C5 178°; C3-C4-C5-O6 -57°; C4-C5-O6-H15 -76°; C4-C5-S7-H16 -175°	0.75
4	C2-C3-C4-C5 -175°; C3-C4-C5-O6 60°; C4-C5-O6-H15 -176°; C4-C5-S7-H16 66°	1.14
5	C2-C3-C4-C5 70°; C3-C4-C5-O6 176°; C4-C5-O6-H15 -178°; C4-C5-S7-H16 58°	2.14